Interaction energies (computed, gas phase, molecules kept rigid in the shapes that they have in contact, zero with the same shapes far apart, ±0.4 kJ/mol)

C=CN(C)CCl and OC=O, N···H

distance (Å)	interaction energy (kJ/mol)
1.46	-8
1.66	-32
1.86	-37
2.06	-35
2.26	-29
2.56	-21
2.86	-15
3.36	-8
3.86	-4
4.86	-1
5.86	0
7.86	0

[SiH3]N1CCCO1 and pyridine, c1ccncc1, N···C

distance (Å)	interaction energy (kJ/mol)
3.06	-8
3.26	-17
3.46	-19
3.66	-18
3.86	-16
4.16	-12
4.46	-9
4.96	-5
5.46	-3
6.46	-1
7.46	-1
9.46	0

butane, CCCC and methylphosphine, CP, C···P

distance (Å)	interaction energy (kJ/mol)
3.38	-4
3.58	-9
3.78	-10
3.98	-9
4.18	-8
4.48	-6
4.78	-4
5.28	-3
5.78	-1
6.78	-1
7.78	0
9.78	0

OBC[C@@H]1CO1 and chlorobenzene, Clc1ccccc1, B···Cl

distance (Å)	interaction energy (kJ/mol)
3.57	-13
3.77	-18
3.97	-20
4.17	-19
4.37	-17
4.67	-14
4.97	-11
5.47	-7
5.97	-4
6.97	-2
7.97	-1
9.97	0